Calculated conformers (gas phase, atoms numbered as in the SMILES, hydrogens last, ±0.1 kcal/mol)

CSC/C=C/c1cccc(C(N)=O)c1

conformer	shape	energy above the lowest (kcal/mol)
1	C1-S2-C3-C4 67°; S2-C3-C4-C5 -112°; C4-C5-C6-C7 6°; C9-C10-C11-N12 -21°; C10-C11-N12-H25 -21°	0.00
2	C1-S2-C3-C4 67°; S2-C3-C4-C5 -111°; C4-C5-C6-C7 -10°; C9-C10-C11-N12 -19°; C10-C11-N12-H25 -172°	0.01
3	C1-S2-C3-C4 66°; S2-C3-C4-C5 -112°; C4-C5-C6-C7 169°; C9-C10-C11-N12 -161°; C10-C11-N12-H25 21°	0.20
4	C1-S2-C3-C4 -66°; S2-C3-C4-C5 112°; C4-C5-C6-C7 11°; C9-C10-C11-N12 -161°; C10-C11-N12-H25 172°	0.20
5	C1-S2-C3-C4 67°; S2-C3-C4-C5 -111°; C4-C5-C6-C7 162°; C9-C10-C11-N12 -162°; C10-C11-N12-H25 172°	0.21

O=C(OCCl)[C@H](O)CO

conformer	shape	energy above the lowest (kcal/mol)
1	O1-C2-O3-C4 -1°; C2-O3-C4-Cl5 -85°; O1-C2-C6-O7 -5°; C2-C6-O7-H13 11°; C2-C6-C8-O9 57°; hydrogen bond O7-H···O1 2.07 Å	0.00
2	O1-C2-O3-C4 2°; C2-O3-C4-Cl5 149°; O1-C2-C6-O7 9°; C2-C6-O7-H13 -11°; C2-C6-C8-O9 176°; hydrogen bond O7-H···O1 2.09 Å	2.96
3	O1-C2-O3-C4 -4°; C2-O3-C4-Cl5 -86°; O1-C2-C6-O7 174°; C2-C6-O7-H13 19°; C2-C6-C8-O9 65°	3.38
4	O1-C2-O3-C4 -4°; C2-O3-C4-Cl5 -85°; O1-C2-C6-O7 136°; C2-C6-O7-H13 49°; C2-C6-C8-O9 -66°; hydrogen bond O9-H···O1 2.17 Å	3.41
5	O1-C2-O3-C4 -1°; C2-O3-C4-Cl5 180°; O1-C2-C6-O7 143°; C2-C6-O7-H13 49°; C2-C6-C8-O9 -67°; hydrogen bond O9-H···O1 2.15 Å	4.73

CCCNC(=O)CO[N+](=O)[O-]

conformer	shape	energy above the lowest (kcal/mol)
1	C1-C2-C3-N4 63°; C2-C3-N4-C5 -106°; C3-N4-C5-O6 -4°; N4-C5-C7-O8 -17°; C5-C7-O8-N9 -76°	0.00
2	C1-C2-C3-N4 179°; C2-C3-N4-C5 -89°; C3-N4-C5-O6 -6°; N4-C5-C7-O8 -19°; C5-C7-O8-N9 -75°	0.30
3	C1-C2-C3-N4 178°; C2-C3-N4-C5 -83°; C3-N4-C5-O6 -2°; N4-C5-C7-O8 14°; C5-C7-O8-N9 77°	0.31
4	C1-C2-C3-N4 178°; C2-C3-N4-C5 -83°; C3-N4-C5-O6 -2°; N4-C5-C7-O8 -3°; C5-C7-O8-N9 179°	0.79
5	C1-C2-C3-N4 -63°; C2-C3-N4-C5 -84°; C3-N4-C5-O6 -3°; N4-C5-C7-O8 -6°; C5-C7-O8-N9 177°	0.85

C=C(C)CC(=O)C(=O)CC(N)=O

conformer	shape	energy above the lowest (kcal/mol)
1	C1-C2-C4-C5 -110°; C2-C4-C5-O6 -105°; C4-C5-C7-O8 24°; C5-C7-C9-C10 53°; C7-C9-C10-N11 -153°	0.00
2	C1-C2-C4-C5 -112°; C2-C4-C5-O6 6°; C4-C5-C7-O8 -30°; C5-C7-C9-C10 -59°; C7-C9-C10-N11 169°	0.19
3	C1-C2-C4-C5 97°; C2-C4-C5-O6 94°; C4-C5-C7-O8 -23°; C5-C7-C9-C10 164°; C7-C9-C10-N11 22°; hydrogen bond N11-H···O8 1.99 Å	0.22
4	C1-C2-C4-C5 -98°; C2-C4-C5-O6 -92°; C4-C5-C7-O8 21°; C5-C7-C9-C10 -177°; C7-C9-C10-N11 5°; hydrogen bond N11-H···O8 1.97 Å	0.27
5	C1-C2-C4-C5 -112°; C2-C4-C5-O6 8°; C4-C5-C7-O8 36°; C5-C7-C9-C10 61°; C7-C9-C10-N11 -170°	0.29

N#CCC(=O)/C=C/B(O)O

conformer	shape	energy above the lowest (kcal/mol)
1	C2-C3-C4-O5 -121°; C3-C4-C6-C7 2°; C6-C7-B8-O9 172°; C7-B8-O9-H15 -2°; C7-B8-O10-H16 179°	0.00
2	C2-C3-C4-O5 -136°; C3-C4-C6-C7 180°; C6-C7-B8-O9 -176°; C7-B8-O9-H15 0°; C7-B8-O10-H16 -179°	0.16
3	C2-C3-C4-O5 -146°; C3-C4-C6-C7 178°; C6-C7-B8-O9 161°; C7-B8-O9-H15 -180°; C7-B8-O10-H16 -4°	0.64

NCC(=O)SCO

conformer	shape	energy above the lowest (kcal/mol)
1	H8-N1-C2-C3 55°; N1-C2-C3-O4 -5°; C2-C3-S5-C6 176°; C3-S5-C6-O7 68°; S5-C6-O7-H14 -70°; hydrogen bond O7-H···O4 2.15 Å	0.00
2	H8-N1-C2-C3 -62°; N1-C2-C3-O4 -180°; C2-C3-S5-C6 -178°; C3-S5-C6-O7 -67°; S5-C6-O7-H14 71°; hydrogen bond O7-H···O4 2.12 Å	0.02
3	H8-N1-C2-C3 46°; N1-C2-C3-O4 -30°; C2-C3-S5-C6 173°; C3-S5-C6-O7 68°; S5-C6-O7-H14 -70°; hydrogen bond O7-H···O4 2.14 Å	1.19
4	H8-N1-C2-C3 44°; N1-C2-C3-O4 -28°; C2-C3-S5-C6 177°; C3-S5-C6-O7 -65°; S5-C6-O7-H14 72°; hydrogen bond O7-H···O4 2.15 Å	1.34
5	H8-N1-C2-C3 -68°; N1-C2-C3-O4 -119°; C2-C3-S5-C6 -175°; C3-S5-C6-O7 -67°; S5-C6-O7-H14 70°; hydrogen bond O7-H···O4 2.12 Å	3.24